Distorted molecules, calculated forces (eV/Å, ±0.009) and positions (Å). Atoms in the order of the SMILES, hydrogens last

## COP(OC)OCCCl

Energy above the relaxed shape: 7.759 eV

{"atoms": ["C", "O", "P", "O", "C", "O", "C", "C", "Cl", "H", "H", "H", "H", "H", "H", "H", "H", "H", "H"],
 "forces": [[-5.926, 5.816, -2.75], [-0.991, -2.878, 9.536], [-2.28, 2.728, -4.465], [-0.701, -4.73, 2.073], [-1.142, 10.761, -19.918], [5.042, 0.092, 1.714], [2.303, 0.018, -5.03], [-7.232, 1.546, 1.583], [0.441, -0.714, -0.064], [3.06, -3.616, -3.768], [2.509, 0.582, -0.321], [0.549, -0.758, -0.246], [2.768, 0.002, 0.773], [-1.531, 0.692, 3.947], [1.23, -8.491, 13.78], [-1.223, 0.174, 0.237], [-2.799, 0.669, 2.677], [2.866, -0.421, 1.621], [3.059, -1.473, -1.379]],
 "positions": [[0.381, 2.315, -1.954], [-0.045, 1.855, -0.843], [-0.972, 0.53, -0.344], [-0.069, -0.372, -1.323], [-0.697, -1.912, -1.218], [-0.917, 0.308, 1.204], [0.558, 0.17, 1.729], [0.614, -0.783, 2.802], [-0.053, -2.339, 2.354], [0.622, 1.625, -2.587], [-0.758, 2.537, -2.443], [0.83, 3.313, -1.868], [-1.859, -1.787, -1.549], [-0.149, -2.318, -2.325], [-0.713, -2.397, -0.515], [1.104, 1.097, 1.957], [1.37, -0.192, 0.714], [1.476, -0.794, 3.32], [-0.355, -0.295, 3.531]]}

Bond to hydrogen, length, relaxed length, force on H away from its neighbour:
C1–H10 0.967 1.089 5.810
C1–H11 1.259 1.092 -2.042
C1–H12 1.098 1.085 -0.484
C5–H13 1.215 1.092 -2.858
C5–H14 1.300 1.086 -4.222
C5–H15 0.854 1.088 16.138
C7–H16 1.100 1.092 -0.411
C7–H17 1.349 1.089 -3.878
C8–H18 1.006 1.087 3.296
C8–H19 1.307 1.086 -3.587

## O=[N+]([O-])C[C@H](Cl)C(F)F

Energy above the relaxed shape: 4.779 eV

{"atoms": ["O", "N", "O", "C", "C", "Cl", "C", "F", "F", "H", "H", "H", "H"],
 "forces": [[1.426, -0.914, 8.947], [-3.149, -2.277, -4.737], [2.461, 2.678, -7.331], [0.826, 6.768, 5.607], [5.716, -6.125, 0.604], [-0.085, 1.081, 0.22], [-11.191, -3.949, 0.178], [2.947, 0.627, 2.897], [-0.847, 0.516, 0.181], [0.014, -1.297, -2.298], [-0.145, -0.505, -2.062], [0.041, 0.65, -0.555], [1.985, 2.747, -1.649]],
 "positions": [[2.396, 0.964, 0.69], [1.779, 0.987, -0.258], [2.283, 1.299, -1.246], [0.343, 0.502, -0.64], [-0.094, -0.262, 0.418], [0.681, -2.112, 0.051], [-1.371, -0.658, 0.517], [-2.24, -0.826, -0.826], [-1.975, 0.395, 1.107], [-0.092, 1.515, -0.089], [0.149, 0.42, -1.642], [0.335, -0.154, 1.423], [-1.805, -1.669, 1.097]]}

Bond to hydrogen, length, relaxed length, force on H away from its neighbour:
C4–H10 1.232 1.088 -2.098
C4–H11 1.024 1.083 2.086
C5–H12 1.098 1.086 -0.428
C7–H13 1.244 1.088 -3.695

## CC(C)(C)C[C@H](O)c1ccc(C(F)(F)F)cc1

Energy above the relaxed shape: 2.407 eV

{"atoms": ["C", "C", "C", "C", "C", "C", "O", "C", "C", "C", "C", "C", "F", "F", "F", "C", "C", "H", "H", "H", "H", "H", "H", "H", "H", "H", "H", "H", "H", "H", "H", "H", "H", "H"],
 "forces": [[1.868, -1.95, -1.715], [2.448, -0.42, -3.338], [0.131, -1.846, -0.705], [0.339, -0.377, 4.426], [0.745, -3.043, -0.101], [1.214, 2.39, 4.207], [-1.659, -0.961, 2.585], [-0.374, 0.507, -0.171], [4.517, -1.07, 4.434], [-3.726, 2.633, -2.266], [1.973, -4.342, -0.852], [0.916, -0.52, 1.374], [0.022, 0.29, 0.444], [-0.616, 0.207, -0.488], [-0.277, 0.498, -0.857], [2.334, 3.321, 3.257], [-2.339, -2.701, -3.221], [-0.598, 0.651, 0.051], [0.111, 1.304, 2.231], [-2.087, 0.038, -0.159], [-0.362, 0.031, -0.152], [0.233, 1.105, 1.655], [-0.454, 1.078, -0.372], [-0.419, -0.06, -0.879], [1.015, 0.069, -1.447], [-1.348, 0.418, -0.687], [0.045, 1.868, -0.163], [-1.223, 0.318, -0.47], [-1.464, -0.35, -0.901], [2.033, 0.998, -3.28], [-1.719, 0.146, -1.829], [1.154, -1.476, -0.054], [-1.461, -0.054, -0.986], [-0.975, 1.3, 0.43]],
 "positions": [[-1.157, 1.107, 3.407], [-0.217, 1.558, 2.331], [1.246, 1.272, 2.716], [-0.366, 3.028, 1.886], [-0.452, 0.692, 1.036], [0.358, 0.837, -0.343], [-0.129, 2.04, -0.938], [0.251, -0.318, -1.218], [1.222, -1.265, -1.313], [1.14, -2.472, -1.92], [-0.043, -2.498, -2.767], [-0.148, -3.713, -3.706], [0.564, -4.782, -3.272], [-1.389, -4.159, -3.816], [0.359, -3.466, -4.9], [-1.052, -1.623, -2.844], [-0.837, -0.444, -1.981], [-0.91, 0.036, 3.588], [-0.954, 1.649, 4.253], [-2.115, 1.243, 3.035], [1.984, 1.548, 1.955], [1.574, 1.754, 3.579], [1.429, 0.172, 2.93], [-0.166, 3.583, 2.852], [0.337, 3.413, 1.224], [-1.358, 3.221, 1.613], [-0.344, -0.447, 1.302], [-1.479, 0.742, 0.776], [1.454, 0.999, 0.01], [0.431, 2.117, -1.639], [2.122, -1.169, -0.538], [1.911, -3.154, -1.949], [-1.85, -1.75, -3.489], [-1.572, 0.287, -2.088]]}

Bond to hydrogen, length, relaxed length, force on H away from its neighbour:
C1–H18 1.114 1.090 -0.750
C1–H19 1.025 1.090 2.553
C1–H20 1.037 1.091 1.991
C3–H21 1.095 1.090 -0.130
C3–H22 1.041 1.090 1.956
C3–H23 1.135 1.093 -1.188
C4–H24 1.132 1.092 -0.854
C4–H25 1.040 1.087 1.633
C4–H26 1.047 1.090 1.534
C5–H27 1.175 1.093 -1.844
C5–H28 1.061 1.095 1.314
C6–H29 1.163 1.095 -1.702
O7–H30 0.901 0.959 3.903
C9–H31 1.192 1.082 -2.476
C10–H32 1.030 1.080 1.843
C16–H33 1.034 1.081 1.749
C17–H34 1.042 1.081 1.555